Enthalpies of isomers (computed, isolated molecules, 298.15 K):

C15H25F2NO2S2 (±1.3 kJ/mol):

isomer: enthalpy above the lowest of these (kJ/mol)
O=S(=O)(N[C@H]1C[C@H]2CC[C@H]2CC[C@H]1C(F)F)C1CCSCC1: 0
O=S(=O)(N[C@H]1C[C@@H]2CC[C@H]2CC[C@@H]1C(F)F)C1CCSCC1: 1
O=S(=O)(N[C@H]1C[C@H]2CC[C@H]2CC[C@@H]1C(F)F)C1CCSCC1: 2
O=S(=O)(N[C@H]1C[C@H]2CC[C@@H]2CC[C@H]1C(F)F)C1CCSCC1: 18

C13H15NO4 (±1.2 kJ/mol):

CC(C)/C=C/C(=O)OCc1ccc([N+](=O)[O-])cc1: 0
CC(C)/C=C\C(=O)OCc1ccc([N+](=O)[O-])cc1: 7

C8H10FN (±0.8 kJ/mol):

N#CC[C@H]1C=CCC[C@@H]1F: 0
N#CC[C@H]1C=CCC[C@H]1F: 2

C13H12F3N3OS (±4 kJ/mol):

CCc1ncc(C)cc1C(=O)Nc1cnc(C(F)(F)F)s1: 0
FC(F)(F)Sc1ncccc1OCC/C=C\n1cccn1: 219

C9H10F3N3S (±1.1 kJ/mol):

CN(C)/C(=C/C(F)(F)F)Sc1cnccn1: 0
CN(C)/C(=C\C(F)(F)F)Sc1cnccn1: 4

C16H29N3S3Si (±1.4 kJ/mol):

C[Si](C)(C)[C@]12SCCCCC[C@@H]1CCS[C@H]2CSc1cn[nH]n1: 0
C[Si](C)(C)[C@]12SCCCCC[C@@H]1CCS[C@@H]2CSc1cn[nH]n1: 2
C[Si](C)(C)[C@]12SCCCCC[C@H]1CCS[C@H]2CSc1cn[nH]n1: 25
C[Si](C)(C)[C@]12SCCCCC[C@H]1CCS[C@@H]2CSc1cn[nH]n1: 27

C7H13N3S (±0.9 kJ/mol):

C1C[C@H]2[C@@H](N1)N[C@H]1SCN[C@H]21: 0
C1C[C@H]2[C@H](N1)N[C@H]1SCN[C@@H]21: 7
C1C[C@H]2[C@H](N1)N[C@@H]1SCN[C@H]21: 7
C1C[C@H]2[C@H](N1)N[C@@H]1SCN[C@@H]21: 108

C7H9BBrNO2 (±2 kJ/mol):

OB(O)[C@H](Br)Cc1ccncc1: 0
NCOB(O)c1ccccc1Br: 22